Electron affinities of radicals, calculated (gas phase, 298.15 K, machine-learned potential, ±2 kJ/mol)

radical	anion	electron affinity (kJ/mol)
CCc1ccc(OCN[O])cc1	CCc1ccc(OCN[O-])cc1	104.3
[O]N=CCc1ccc(F)cc1	[O-]N=CCc1ccc(F)cc1	180.3
[CH2]C(=O)OC1CCN(CC)C(=O)C1	[CH2-]C(=O)OC1CCN(CC)C(=O)C1	202.6
[O]N=CC(F)F	[O-]N=CC(F)F	214.4
CN(C)C(=O)[CH]C(=O)O	CN(C)C(=O)[CH-]C(=O)O	276.6
C[N]S(=O)(=O)c1cccc(C(N)=O)c1	C[N-]S(=O)(=O)c1cccc(C(N)=O)c1	316.9
CNS(=O)(=O)c1cccc(C([NH])=O)c1	CNS(=O)(=O)c1cccc(C([NH-])=O)c1	337.1
CN(C)C(=O)CC([O])=O	CN(C)C(=O)CC(=O)[O-]	365.7